Enthalpies of isomers of C12H18N2O2S2, calculated (gas phase, 298.15 K, ±0.3 kcal/mol):

{"isomer": "CO[C@H]1CCO[C@@H]1S[C@H]1S[C@H]2CC[C@@H](C#N)N[C@H]12", "relative_enthalpy_kcal_per_mol": 0.0}
{"isomer": "CO[C@H]1CCO[C@@H]1S[C@H]1S[C@@H]2CC[C@H](C#N)N[C@@H]12", "relative_enthalpy_kcal_per_mol": 3.1}
{"isomer": "CO[C@H]1CCO[C@H]1S[C@@H]1S[C@H]2CC[C@@H](C#N)N[C@H]12", "relative_enthalpy_kcal_per_mol": 2.5}
{"isomer": "CO[C@H]1CCO[C@H]1S[C@@H]1S[C@@H]2CC[C@H](C#N)N[C@H]12", "relative_enthalpy_kcal_per_mol": 0.3}